## Reaction enthalpies from bond strengths, computed (gas phase, 298.15 K, bond dissociation enthalpies in kcal/mol, ±0.5 kcal/mol)

C#CCCCN=O + OO → O + C#CCCC(O)N=O: ΔH -69.0 kcal/mol
  broken: H-C in C#CCCCN=O 69.2, O-O in OO 50.1
  formed: H-O in O 118.6, C-O in C#CCCC(O)N=O 69.7